# Reaction thermochemistry, computed (gas phase, 298.15 K, ±0.03 eV)

reaction: reaction enthalpy (eV) | ΔG (eV)
OCc1cnc(O)cn1 + ClCl ⇌ OCc1ncc(O)nc1Cl + Cl: -1.316 | -1.289
OCc1cnc(O)cn1 + ClCl ⇌ Oc1cnc(C(O)Cl)cn1 + Cl: -1.450 | -1.414
OCc1cnc(O)cn1 + O[N+](=O)[O-] ⇌ O=[N+]([O-])c1nc(CO)cnc1O + O: -1.139 | -1.069
FC(F)(F)c1cc(Cl)[nH]n1 + ClCl ⇌ FC(F)(F)c1n[nH]c(Cl)c1Cl + Cl: -1.015 | -0.992
FC(F)(F)c1cc(Cl)[nH]n1 + O[N+](=O)[O-] ⇌ O=[N+]([O-])c1c(C(F)(F)F)n[nH]c1Cl + O: -0.849 | -0.771
CC(Cl)CCc1ccccc1 + O[N+](=O)[O-] ⇌ CC(Cl)CCc1cccc([N+](=O)[O-])c1 + O: -1.341 | -1.268
CC(Cl)CCc1ccccc1 + ClCl ⇌ ClCC(Cl)CCc1ccccc1 + Cl: -1.192 | -1.159
CC(Cl)CCc1ccccc1 + ClCl ⇌ CC(Cl)(Cl)CCc1ccccc1 + Cl: -1.208 | -1.175
CC(Cl)CCc1ccccc1 ⇌ CC=CCc1ccccc1 + Cl: 0.733 | 0.235